Electron affinities of radicals (calculated, isolated molecules, 298.15 K, from a machine-learned potential, ±0.5 kcal/mol)

radical	anion	electron affinity (kcal/mol)
[C]#CCC(=O)SCS(C)(=O)=O	[C-]#CCC(=O)SCS(C)(=O)=O	87.6
C#C[CH]C(=O)SCS(C)(=O)=O	C#C[CH-]C(=O)SCS(C)(=O)=O	69.7
C#CCC(=O)S[CH]S(C)(=O)=O	C#CCC(=O)S[CH-]S(C)(=O)=O	62.0
C#CCC(=O)SCS([CH2])(=O)=O	C#CCC(=O)SCS([CH2-])(=O)=O	59.4
[CH2]S(=O)(=O)C1CC(F)C(=O)O1	[CH2-]S(=O)(=O)C1CC(F)C(=O)O1	64.2
CS(=O)(=O)[C]1CC(F)C(=O)O1	CS(=O)(=O)[C-]1CC(F)C(=O)O1	58.6
CS(=O)(=O)C1C[C](F)C(=O)O1	CS(=O)(=O)C1C[C-](F)C(=O)O1	55.0